**Calculated bond dissociation enthalpies (isolated molecules, 298.15 K, some bonds left out, ±0.02 eV)**

COC(=O)N1CCN(OC)CC1

bond,radicals formed,bond dissociation enthalpy (eV)
C-O,[CH3] (methyl radical) + CON1CCN(C([O])=O)CC1,3.704
C-O,C[O] (methoxy radical) + CON1CCN([C]=O)CC1,4.254
C-N,CO[C]=O + CON1CC[N]CC1,4.205
N-O,COC(=O)N1CC[N]CC1 + C[O] (methoxy radical),2.405
C-O,COC(=O)N1CCN([O])CC1 + [CH3] (methyl radical),2.381
C-H,[CH2]OC(=O)N1CCN(OC)CC1 + [H] (hydrogen atom),4.302
C-H,COC(=O)N1[CH]CN(OC)CC1 + [H] (hydrogen atom),4.140
C-H,COC(=O)N1C[CH]N(OC)CC1 + [H] (hydrogen atom),4.174
C-H,[CH2]ON1CCN(C(=O)OC)CC1 + [H] (hydrogen atom),4.192

COC(=O)N1CCN(S(C)(=O)=O)CC1

bond,radicals formed,bond dissociation enthalpy (eV)
C-O,[CH3] (methyl radical) + CS(=O)(=O)N1CCN(C([O])=O)CC1,3.731
C-O,C[O] (methoxy radical) + CS(=O)(=O)N1CCN([C]=O)CC1,4.268
C-N,CO[C]=O + CS(=O)(=O)N1CC[N]CC1,4.239
N-S,COC(=O)N1CC[N]CC1 + C[S](=O)=O,3.123
C-S,COC(=O)N1CCN([S](=O)=O)CC1 + [CH3] (methyl radical),3.210
C-H,[CH2]OC(=O)N1CCN(S(C)(=O)=O)CC1 + [H] (hydrogen atom),4.309
C-H,COC(=O)N1[CH]CN(S(C)(=O)=O)CC1 + [H] (hydrogen atom),4.117
C-H,COC(=O)N1C[CH]N(S(C)(=O)=O)CC1 + [H] (hydrogen atom),4.141
C-H,[CH2]S(=O)(=O)N1CCN(C(=O)OC)CC1 + [H] (hydrogen atom),4.492

COC(=O)N1CCN(SC)CC1

bond,radicals formed,bond dissociation enthalpy (eV)
C-O,[CH3] (methyl radical) + CSN1CCN(C([O])=O)CC1,3.702
C-O,C[O] (methoxy radical) + CSN1CCN([C]=O)CC1,4.250
C-N,CO[C]=O + CSN1CC[N]CC1,4.233
N-S,COC(=O)N1CC[N]CC1 + C[S],2.696
C-S,COC(=O)N1CCN([S])CC1 + [CH3] (methyl radical),2.538
C-H,[CH2]OC(=O)N1CCN(SC)CC1 + [H] (hydrogen atom),4.301
C-H,COC(=O)N1[CH]CN(SC)CC1 + [H] (hydrogen atom),4.118
C-H,COC(=O)N1C[CH]N(SC)CC1 + [H] (hydrogen atom),4.070
C-H,[CH2]SN1CCN(C(=O)OC)CC1 + [H] (hydrogen atom),4.086

COC(=O)N1CCN(c2ccccc2)CC1

bond,radicals formed,bond dissociation enthalpy (eV)
C-O,[CH3] (methyl radical) + [O]C(=O)N1CCN(c2ccccc2)CC1,3.705
C-O,C[O] (methoxy radical) + O=[C]N1CCN(c2ccccc2)CC1,4.252
C-N,CO[C]=O + c1ccc(N2CC[N]CC2)cc1,4.230
C-N,COC(=O)N1CC[N]CC1 + [c]1ccccc1 (phenyl radical),4.143
C-H,[CH2]OC(=O)N1CCN(c2ccccc2)CC1 + [H] (hydrogen atom),4.301
C-H,COC(=O)N1[CH]CN(c2ccccc2)CC1 + [H] (hydrogen atom),4.108
C-H,COC(=O)N1C[CH]N(c2ccccc2)CC1 + [H] (hydrogen atom),3.988
C-H,COC(=O)N1CCN(c2[c]cccc2)CC1 + [H] (hydrogen atom),4.836
C-H,COC(=O)N1CCN(c2c[c]ccc2)CC1 + [H] (hydrogen atom),4.867
C-H,COC(=O)N1CCN(c2cc[c]cc2)CC1 + [H] (hydrogen atom),4.921

COC(=O)N1CCNCC1

bond,radicals formed,bond dissociation enthalpy (eV)
C-O,[CH3] (methyl radical) + [O]C(=O)N1CCNCC1,3.686
C-O,C[O] (methoxy radical) + O=[C]N1CCNCC1,4.238
C-N,CO[C]=O + C1CNCC[N]1,4.196
C-H,[CH2]OC(=O)N1CCNCC1 + [H] (hydrogen atom),4.297
C-H,COC(=O)N1[CH]CNCC1 + [H] (hydrogen atom),4.088
C-H,COC(=O)N1C[CH]NCC1 + [H] (hydrogen atom),4.036
N-H,COC(=O)N1CC[N]CC1 + [H] (hydrogen atom),4.136

CON1CCN(Br)CC1

bond,radicals formed,bond dissociation enthalpy (eV)
C-O,[CH3] (methyl radical) + [O]N1CCN(Br)CC1,2.392
N-O,C[O] (methoxy radical) + BrN1CC[N]CC1,2.410
Br-N,CON1CC[N]CC1 + [Br] (bromine atom),2.084
C-H,[CH2]ON1CCN(Br)CC1 + [H] (hydrogen atom),4.237
C-H,CON1[CH]CN(Br)CC1 + [H] (hydrogen atom),4.164

CON1CCN(C#N)CC1

bond,radicals formed,bond dissociation enthalpy (eV)
C-O,[CH3] (methyl radical) + N#CN1CCN([O])CC1,2.419
N-O,C[O] (methoxy radical) + N#CN1CC[N]CC1,2.405
C-N,CON1CC[N]CC1 + [C]#N,4.770
C-H,[CH2]ON1CCN(C#N)CC1 + [H] (hydrogen atom),4.205
C-H,CON1[CH]CN(C#N)CC1 + [H] (hydrogen atom),4.183
C-H,CON1C[CH]N(C#N)CC1 + [H] (hydrogen atom),4.154

CON1CCN(C(=O)O)CC1

bond,radicals formed,bond dissociation enthalpy (eV)
C-O,[CH3] (methyl radical) + [O]N1CCN(C(=O)O)CC1,2.400
N-O,C[O] (methoxy radical) + O=C(O)N1CC[N]CC1,2.412
C-N,CON1CC[N]CC1 + O=[C]O,4.205
C-O,CON1CCN([C]=O)CC1 + [OH] (hydroxyl radical),4.683
C-H,[CH2]ON1CCN(C(=O)O)CC1 + [H] (hydrogen atom),4.196
C-H,CON1[CH]CN(C(=O)O)CC1 + [H] (hydrogen atom),4.177
C-H,CON1C[CH]N(C(=O)O)CC1 + [H] (hydrogen atom),4.101
O-H,CON1CCN(C([O])=O)CC1 + [H] (hydrogen atom),4.694